Relaxed molecules, computed positions (Å). Atoms in the order of the SMILES, hydrogens last

## CC(C)(C)COC[N+](=O)[O-]

23
CC(C)(C)COC[N+](=O)[O-]
C -0.17 -2.05 0.52
C 0.45 -0.95 -0.33
C 1.94 -1.21 -0.50
C -0.23 -0.88 -1.69
C 0.31 0.39 0.38
O -1.07 0.68 0.58
C -1.30 1.84 1.25
N -1.15 3.08 0.37
O -0.93 2.94 -0.82
O -1.27 4.14 0.96
H 0.31 -2.11 1.50
H -0.06 -3.01 0.03
H -1.24 -1.87 0.68
H 2.46 -1.25 0.46
H 2.10 -2.16 -1.01
H 2.42 -0.43 -1.11
H -0.10 -1.82 -2.22
H -1.29 -0.68 -1.59
H 0.21 -0.09 -2.30
H 0.81 0.36 1.36
H 0.77 1.18 -0.22
H -2.33 1.88 1.59
H -0.62 2.03 2.08

Double bond: N8=O9

Angles: C1–C2–C3 110°, C1–C2–C4 111°, C1–C2–C5 110°, C3–C2–C4 110°, C3–C2–C5 107°, C4–C2–C5 110°, C2–C5–O6 109°, C5–O6–C7 114°, O6–C7–N8 113°, C7–N8–O9 119°, C7–N8–O10 115°, O9–N8–O10 126°

## Cc1ccc(CC(=O)O/N=C/c2cccs2)cc1

31
Cc1ccc(CC(=O)O/N=C/c2cccs2)cc1
C -0.64 -0.08 4.22
C -1.06 0.20 2.81
C -0.28 1.01 1.98
C -0.68 1.30 0.68
C -1.87 0.78 0.17
C -2.31 1.09 -1.24
C -2.50 -0.17 -2.04
O -3.57 -0.65 -2.32
O -1.39 -0.87 -2.44
N -0.18 -0.24 -2.10
C 0.79 -1.05 -2.33
C 2.15 -0.64 -2.06
C 3.27 -1.42 -2.24
C 4.46 -0.75 -1.87
C 4.23 0.52 -1.44
S 2.56 0.92 -1.46
C -2.65 -0.03 0.99
C -2.25 -0.32 2.29
H 0.44 -0.19 4.30
H -0.94 0.73 4.89
H -1.10 -0.99 4.59
H 0.65 1.42 2.36
H -0.05 1.91 0.05
H -1.58 1.73 -1.73
H -3.28 1.58 -1.24
H 0.61 -2.05 -2.70
H 3.22 -2.43 -2.61
H 5.45 -1.19 -1.93
H 4.94 1.25 -1.10
H -3.57 -0.45 0.61
H -2.86 -0.95 2.91

Double bonds: C7=O8, N10=C11
Aromatic bonds: C2:C3, C2:C18, C3:C4, C4:C5, C5:C17, C12:C13, C12:S16, C13:C14, C14:C15, C15:S16, C17:C18

Angles: C1–C2–C3 121°, C1–C2–C18 121°, C3–C2–C18 118°, C2–C3–C4 121°, C3–C4–C5 121°, C4–C5–C6 121°, C4–C5–C17 119°, C6–C5–C17 120°, C5–C6–C7 111°, C6–C7–O8 125°, C6–C7–O9 119°, O8–C7–O9 117°, C7–O9–N10 113°, O9–N10–C11 109°, N10–C11–C12 120°, C11–C12–C13 125°, C11–C12–S16 123°, C13–C12–S16 111°, C12–C13–C14 112°, C13–C14–C15 112°, C14–C15–S16 112°, C12–S16–C15 91°, C5–C17–C18 121°, C2–C18–C17 121°

## CC(=O)CCC(=O)/C=C(/O)C(N)=O

24
CC(=O)CCC(=O)/C=C(/O)C(N)=O
C -1.80 -0.70 -3.30
C -0.55 -0.24 -2.59
O -0.22 0.93 -2.55
C 0.30 -1.32 -1.95
C 1.24 -0.75 -0.91
C 0.50 -0.20 0.29
O -0.72 -0.35 0.37
C 1.36 0.46 1.27
C 1.07 1.03 2.46
O 2.07 1.56 3.16
C -0.23 1.21 3.23
N -1.36 0.77 2.71
O -0.12 1.77 4.32
H -1.58 -1.54 -3.95
H -2.23 0.12 -3.86
H -2.51 -1.05 -2.55
H 0.86 -1.80 -2.75
H -0.35 -2.07 -1.52
H 1.84 0.05 -1.33
H 1.93 -1.51 -0.55
H 2.40 0.50 0.99
H 1.64 1.90 3.97
H -1.36 0.31 1.79
H -2.20 0.90 3.24

Double bonds: C2=O3, C6=O7, C8=C9, C11=O13

Angles: C1–C2–O3 122°, C1–C2–C4 116°, O3–C2–C4 121°, C2–C4–C5 112°, C4–C5–C6 112°, C5–C6–O7 119°, C5–C6–C8 114°, O7–C6–C8 126°, C6–C8–C9 131°, C8–C9–O10 118°, C8–C9–C11 133°, O10–C9–C11 109°, C9–C11–N12 120°, C9–C11–O13 115°, N12–C11–O13 125°

## CC#CCOCc1ccncc1

23
CC#CCOCc1ccncc1
C -1.86 2.80 2.71
C -0.78 1.95 2.22
C 0.13 1.26 1.83
C 1.23 0.43 1.34
O 0.96 -0.96 1.42
C -0.12 -1.36 0.61
C 0.18 -1.23 -0.87
C 1.40 -1.64 -1.38
C 1.63 -1.52 -2.75
N 0.73 -1.04 -3.62
C -0.44 -0.66 -3.11
C -0.76 -0.73 -1.76
H -1.69 3.84 2.42
H -1.93 2.75 3.79
H -2.82 2.49 2.29
H 1.48 0.71 0.32
H 2.12 0.59 1.96
H -0.30 -2.40 0.86
H -1.02 -0.78 0.85
H 2.17 -2.02 -0.73
H 2.58 -1.83 -3.17
H -1.16 -0.27 -3.82
H -1.73 -0.39 -1.41

Triple bond: C2#C3
Aromatic bonds: C7:C8, C7:C12, C8:C9, C9:N10, N10:C11, C11:C12

Angles: C1–C2–C3 179°, C2–C3–C4 179°, C3–C4–O5 113°, C4–O5–C6 113°, O5–C6–C7 113°, C6–C7–C8 121°, C6–C7–C12 122°, C8–C7–C12 118°, C7–C8–C9 119°, C8–C9–N10 124°, C9–N10–C11 116°, N10–C11–C12 124°, C7–C12–C11 119°